Conformers of O=C(Nc1nnon1)c1ccncn1, computed (isolated molecules, atoms numbered as in the SMILES, hydrogens last, from a machine-learned potential, ±0.1 kcal/mol)

{"conformer": "1", "shape": "O1-C2-N3-C4 -1°; C2-N3-C4-N5 -179°; O1-C2-C9-C10 0°", "relative_energy_kcal_per_mol": 0.00}
{"conformer": "2", "shape": "O1-C2-N3-C4 0°; C2-N3-C4-N5 0°; O1-C2-C9-C10 0°", "relative_energy_kcal_per_mol": 1.41}
{"conformer": "3", "shape": "O1-C2-N3-C4 159°; C2-N3-C4-N5 151°; O1-C2-C9-C10 -32°", "relative_energy_kcal_per_mol": 6.56}